## Isomers (calculated, gas phase, 298.15 K, from a machine-learned potential, ±0.009 eV)

### C7H9NO3

| isomer | relative enthalpy (eV) |
| --- | --- |
| CC#CCC(=O)O/N=C\CO | 0.000 |
| CC#CCC(=O)O/N=C/CO | 0.007 |

### C5H11N2O2P

| isomer | relative enthalpy (eV) |
| --- | --- |
| C/N=C(/CP(C)C)[N+](=O)[O-] | 0.000 |
| C/N=C(\CP(C)C)[N+](=O)[O-] | 0.029 |

### C14H24N2O2

| isomer | relative enthalpy (eV) |
| --- | --- |
| CN[C@@H]1CCC[C@@H](C)[C@H]2CCC[C@](O)(C#N)O[C@H]21 | 0.271 |
| CN[C@@H]1CCC[C@@H](C)[C@@H]2CCC[C@](O)(C#N)O[C@H]21 | 0.168 |
| CN[C@@H]1CCC[C@@H](C)[C@@H]2CCC[C@](O)(C#N)O[C@@H]21 | 0.000 |
| CN[C@@H]1CCC[C@@H](C)[C@@H]2CCC[C@@](O)(C#N)O[C@H]21 | 0.140 |

### C3H4FNO3

| isomer | relative enthalpy (eV) |
| --- | --- |
| O=C(O)/C(CF)=N\O | 0.054 |
| O=C(O)/C(CF)=N/O | 0.000 |

### C7H9FN2

| isomer | relative enthalpy (eV) |
| --- | --- |
| C=C[C@@H](CF)N/C=C\C#N | 0.000 |
| C=C[C@@H](CF)N/C=C/C#N | 0.033 |

### C2H3ClO3

| isomer | relative enthalpy (eV) |
| --- | --- |
| O=C(CCl)OO | 2.852 |
| O=C(O)[C@@H](O)Cl | 0.077 |
| O=C(O)OCCl | 0.000 |
| Cl[C@@H]1OCOO1 | 3.645 |
| Cl[C@@H]1COOO1 | 5.760 |